## Enthalpies of isomers of C10H14N2O2, calculated (gas phase, 298.15 K, machine-learned potential, ±0.6 kcal/mol)

isomer	ΔH relative to the lowest isomer listed (kcal/mol)
CN(C)CC(=O)Nc1cccc(O)c1	0.0
CN(C)c1cccc(C(=O)NCO)c1	0.6
N=C(CCN)OCOc1ccccc1	16.6